**Computed enthalpies of isomers (isolated molecules, 298.15 K, ±0.012 eV)**

C13H11ClO

isomer: ΔH relative to the lowest isomer listed (eV)
O=C/C=C/C=C/C=C/c1ccc(Cl)cc1: 0.000
O=C/C=C/C=C\C=C\c1ccc(Cl)cc1: 0.075
O=C/C=C/C=C/C=C\c1ccc(Cl)cc1: 0.109
O=C/C=C/C=C\C=C/c1ccc(Cl)cc1: 0.189

C11H20N7O3P

COC[P@](C)c1ccnc(N(N)CNC(=O)CN/C=N\O)n1: 0.000
COC[P@](C)c1ccnc(N(N)CNC(=O)CN/C=N/O)n1: 0.165